Calculated positions (Å), relaxed molecules. Atoms in no particular order

atom x y z
O1 -1.200 1.449 -0.174
C2 0.173 -0.481 -0.740
H3 0.113 -1.540 -1.005
H4 -1.634 -0.486 0.418
H5 -1.864 -0.094 -1.287
H6 1.612 0.323 2.107
H7 0.586 0.032 -1.613
H8 -0.671 1.552 0.625
H9 2.117 -0.805 0.261
N10 0.841 0.322 1.443
C11 -1.212 0.060 -0.430
C12 1.141 -0.331 0.392

Bonds of each atom but hydrogen, with their lengths:
O1: H8 0.964, C11 1.412
C2: H3 1.093, H7 1.094, C11 1.519, C12 1.497
N10: H6 1.018, C12 1.273
C11: O1 1.412, C2 1.519, H4 1.093, H5 1.088
C12: C2 1.497, H9 1.093, N10 1.273

Double bond: N10=C12

SMILES: N=CCCO

Atoms in the order of the SMILES: N10, C12, C2, C11, O1

atom x y z
C1 -1.489 1.061 1.461
H2 0.621 -1.475 2.547
H3 -1.842 1.377 -0.653
H4 -0.607 -0.917 -2.206
H5 2.243 -1.958 0.627
O6 -0.093 1.058 -2.756
C7 0.002 -0.075 -1.887
H8 -2.518 1.139 1.815
H9 2.400 -0.346 0.634
N10 1.912 -1.111 0.182
C11 0.116 -0.802 1.863
H12 1.965 0.814 -2.262
C13 0.470 -0.957 0.405
H14 0.617 1.080 -0.231
C15 1.129 0.308 -2.724
H16 0.002 -1.871 0.021
H17 -2.104 -0.276 -0.104
C18 -0.043 0.225 -0.416
H19 1.345 -0.249 -3.626
C20 -1.459 0.601 0.010
H21 -0.880 0.186 3.412
C22 -0.725 0.117 2.342
H23 -1.063 2.065 1.545

Bonds of each atom but hydrogen, with their lengths:
C1: H8 1.091, C20 1.522, C22 1.500, H23 1.094
O6: C7 1.431, C15 1.434
C7: H4 1.087, O6 1.431, C15 1.455, C18 1.502
N10: H5 1.012, H9 1.014, C13 1.467
C11: H2 1.084, C13 1.508, C22 1.335
C13: N10 1.467, C11 1.508, H16 1.096, C18 1.528
C15: O6 1.434, C7 1.455, H12 1.081, H19 1.082
C18: C7 1.502, C13 1.528, H14 1.096, C20 1.526
C20: C1 1.522, H3 1.090, H17 1.095, C18 1.526
C22: C1 1.500, C11 1.335, H21 1.083

Double bond: C11=C22

SMILES: N[C@H]1C=CCC[C@@H]1[C@@H]1CO1

Atoms in the order of the SMILES: N10, C13, C11, C22, C1, C20, C18, C7, C15, O6